**Computed conformers (isolated molecules, atoms numbered as in the SMILES, hydrogens last, ±0.4 kJ/mol)**

**C/C(=C\O)CCl**

conformer: shape | ΔE (kJ/mol)
1: C2-C3-O4-H11 -2°; C1-C2-C5-Cl6 66° | 0.0
2: C2-C3-O4-H11 -179°; C1-C2-C5-Cl6 67° | 1.7
3: C2-C3-O4-H11 -179°; C1-C2-C5-Cl6 179° | 8.3
4: C2-C3-O4-H11 0°; C1-C2-C5-Cl6 179° | 10.6

**C=CCOC(=O)OCO**

1: C1-C2-C3-O4 117°; C2-C3-O4-C5 80°; C3-O4-C5-O6 -1°; O4-C5-O7-C8 178°; C5-O7-C8-O9 68°; hydrogen bond O9-H···O6 2.21 Å | 0.0
2: C1-C2-C3-O4 -118°; C2-C3-O4-C5 83°; C3-O4-C5-O6 7°; O4-C5-O7-C8 -177°; C5-O7-C8-O9 -67°; hydrogen bond O9-H···O6 2.20 Å | 0.2
3: C1-C2-C3-O4 -1°; C2-C3-O4-C5 -87°; C3-O4-C5-O6 -7°; O4-C5-O7-C8 179°; C5-O7-C8-O9 67°; hydrogen bond O9-H···O6 2.20 Å | 0.5
4: C1-C2-C3-O4 -124°; C2-C3-O4-C5 -178°; C3-O4-C5-O6 -1°; O4-C5-O7-C8 178°; C5-O7-C8-O9 68°; hydrogen bond O9-H···O6 2.21 Å | 0.8
5: C1-C2-C3-O4 -1°; C2-C3-O4-C5 179°; C3-O4-C5-O6 180°; O4-C5-O7-C8 -179°; C5-O7-C8-O9 -67°; hydrogen bond O9-H···O6 2.19 Å | 11.7

**O=C[C@@]1(Cl)C[C@]1(O)[N+](=O)[O-]**

1: O1-C2-C3-Cl4 -156°; C5-C6-O7-H14 173°; C5-C6-N8-O9 177° | 0.0
2: O1-C2-C3-Cl4 176°; C5-C6-O7-H14 48°; C5-C6-N8-O9 4°; hydrogen bond O7-H···O1 1.90 Å | 8.0
3: O1-C2-C3-Cl4 121°; C5-C6-O7-H14 126°; C5-C6-N8-O9 -177°; hydrogen bond O7-H···O1 2.28 Å | 12.3

**O=[N+]([O-])C/N=C/CCc1ccccc1**

1: O1-N2-C4-N5 138°; N2-C4-N5-C6 108°; N5-C6-C7-C8 103°; C6-C7-C8-C9 59°; C7-C8-C9-C10 82° | 0.0
2: O1-N2-C4-N5 47°; N2-C4-N5-C6 -115°; N5-C6-C7-C8 -1°; C6-C7-C8-C9 -178°; C7-C8-C9-C10 -89° | 2.8
3: O1-N2-C4-N5 98°; N2-C4-N5-C6 103°; N5-C6-C7-C8 112°; C6-C7-C8-C9 -67°; C7-C8-C9-C10 92° | 4.3